**Geometry (computed, gas phase, Å, at the energy minimum)**

CC(=O)O[C@@H]1C[N@]1F, C4H6FNO2:

14
CC(=O)O[C@@H]1C[N@]1F
C -2.102 1.034 -0.667
C -1.253 -0.138 -0.292
O -1.472 -1.290 -0.534
O -0.141 0.279 0.389
C 0.759 -0.732 0.682
C 2.138 -0.299 0.918
N 1.810 -1.041 -0.324
F 1.699 -0.079 -1.363
H -2.222 1.701 0.182
H -1.602 1.586 -1.461
H -3.065 0.681 -1.018
H 0.332 -1.618 1.125
H 2.787 -0.835 1.592
H 2.331 0.752 0.773

Rotational constants (GHz): 4.094, 1.400, 1.357

C#CCC[C@@H](O)[C@@H]1CO1, C7H10O2:

19
C#CCC[C@@H](O)[C@@H]1CO1
C -2.680 -0.588 -2.322
C -2.090 -1.048 -1.376
C -1.338 -1.584 -0.243
C 0.071 -0.994 -0.151
C 0.056 0.492 0.142
O -0.525 0.676 1.418
C 1.449 1.070 0.101
C 2.297 1.097 1.288
O 1.614 2.282 0.842
H -3.212 -0.189 -3.149
H -1.276 -2.668 -0.340
H -1.876 -1.370 0.680
H 0.618 -1.496 0.648
H 0.603 -1.170 -1.088
H -0.545 1.003 -0.619
H -0.371 1.596 1.658
H 1.921 1.078 -0.875
H 1.915 0.682 2.211
H 3.371 1.131 1.174

Rotational constants (GHz): 3.862, 0.811, 0.786

F/C=C/CF, C3H4F2:

9
F/C=C/CF
F -1.537 -0.010 -2.044
C -0.957 -0.310 -0.878
C 0.088 0.363 -0.420
C 0.723 -0.015 0.868
F 0.564 1.007 1.799
H -1.430 -1.145 -0.381
H 0.487 1.196 -0.982
H 0.269 -0.914 1.283
H 1.794 -0.173 0.754

Rotational constants (GHz): 22.263, 2.100, 2.065